Computed positions (Å), a relaxed molecule. Atoms in the order of the SMILES, hydrogens last

| atom | x (Å) | y (Å) | z (Å) |
| --- | --- | --- | --- |
| C1 | -1.654 | -3.461 | -0.982 |
| C2 | -1.724 | -2.209 | -1.425 |
| C3 | -2.351 | -1.089 | -0.664 |
| O4 | -2.879 | -1.575 | 0.542 |
| S5 | -1.175 | 0.290 | -0.408 |
| C6 | 0.062 | -0.547 | 0.492 |
| C7 | 1.220 | -0.002 | 0.901 |
| C8 | 1.677 | 1.345 | 0.673 |
| C9 | 1.172 | 2.460 | 0.062 |
| C10 | 2.166 | 3.477 | 0.190 |
| C11 | 3.198 | 2.913 | 0.864 |
| O12 | 2.923 | 1.621 | 1.169 |
| H13 | -2.069 | -3.740 | -0.026 |
| H14 | -1.183 | -4.228 | -1.580 |
| H15 | -1.309 | -1.931 | -2.386 |
| H16 | -3.124 | -0.615 | -1.277 |
| H17 | -3.167 | -0.820 | 1.060 |
| H18 | -0.168 | -1.575 | 0.729 |
| H19 | 1.900 | -0.629 | 1.462 |
| H20 | 0.214 | 2.548 | -0.417 |
| H21 | 2.117 | 4.488 | -0.172 |
| H22 | 4.154 | 3.279 | 1.191 |

Bonds of each atom but hydrogen, with their lengths:
C1: C2 1.330, H13 1.079, H14 1.081
C2: C1 1.330, C3 1.492, H15 1.083
C3: C2 1.492, O4 1.403, S5 1.830, H16 1.095
O4: C3 1.403, H17 0.960
S5: C3 1.830, C6 1.744
C6: S5 1.744, C7 1.344, H18 1.080
C7: C6 1.344, C8 1.441, H19 1.082
C8: C7 1.441, C9 1.368, O12 1.369
C9: C8 1.368, C10 1.428, H20 1.075
C10: C9 1.428, C11 1.356, H21 1.075
C11: C10 1.356, O12 1.356, H22 1.075
O12: C8 1.369, C11 1.356

Double bonds: C1=C2, C6=C7
Aromatic bonds: C8:C9, C8:O12, C9:C10, C10:C11, C11:O12

SMILES: C=C[C@@H](O)S/C=C\c1ccco1